Electron affinities of radicals (calculated, isolated molecules, 298.15 K, from a machine-learned potential, ±0.4 kcal/mol)

radical,anion,electron affinity (kcal/mol)
CS(=O)(=O)CC[NH],CS(=O)(=O)CC[NH-],35.3
[NH]c1ccc(Oc2ccccc2)s1,[NH-]c1ccc(Oc2ccccc2)s1,36.8
[CH2]S(=O)(=O)c1c[nH]c2cc(C(C)C)ccc12,[CH2-]S(=O)(=O)c1c[nH]c2cc(C(C)C)ccc12,50.3
CS(=O)(=O)[CH]CN,CS(=O)(=O)[CH-]CN,51.6
[CH2]S(=O)(=O)CCN,[CH2-]S(=O)(=O)CCN,54.5
[O]CNC[N+](=O)[O-],O=[N+]([O-])CNC[O-],58.4
O=C([CH]C(F)F)ON=Cc1ccccc1,O=C([CH-]C(F)F)ON=Cc1ccccc1,64.5
[O]c1cc(Br)on1,[O-]c1cc(Br)on1,71.2
CC(C)c1ccc2c(c1)[N]C=C2S(C)(=O)=O,CC(C)c1ccc2c(S(C)(=O)=O)c[n-]c2c1,77.0